**Bonds broken and formed, calculated (gas phase, 298.15 K, bond dissociation enthalpies in kJ/mol, from a machine-learned potential, ±2 kJ/mol)**

CN(C)c1nc(Br)c[nH]1 + Cl (hydrogen chloride) → Clc1nc(Br)c[nH]1 + CNC (dimethylamine): ΔH 57 kJ/mol
  broken: C-N in CN(C)c1nc(Br)c[nH]1 433, Cl-H in Cl (hydrogen chloride) 431
  formed: C-Cl in Clc1nc(Br)c[nH]1 414, N-H in CNC (dimethylamine) 393

CN(C)c1nc(C2CC2)c[nH]1 + CCl (chloromethane) → C (methane) + CN(C)c1nc(C2CC2)c(Cl)[nH]1: ΔH -11 kJ/mol
  broken: H-C in CN(C)c1nc(C2CC2)c[nH]1 483, C-Cl in CCl (chloromethane) 350
  formed: H-C in C (methane) 438, C-Cl in CN(C)c1nc(C2CC2)c(Cl)[nH]1 406